Reaction enthalpies from bond strengths (calculated, isolated molecules, 298.15 K, bond dissociation enthalpies in kJ/mol, machine-learned potential, ±2 kJ/mol)

CC(C)COC(=O)C(N)Cc1ccccc1 + N (ammonia) -> CC(C)COC(=O)C(N)CN + c1ccccc1 (benzene): ΔH 51 kJ/mol
  broken: C-C in CC(C)COC(=O)C(N)Cc1ccccc1 439, N-H in N (ammonia) 449
  formed: C-N in CC(C)COC(=O)C(N)CN 366, C-H in c1ccccc1 (benzene) 471

CC(C)COC(=O)C(N)O + OO (hydrogen peroxide) -> NC(O)C(=O)O + CC(C)COO: ΔH -13 kJ/mol
  broken: C-O in CC(C)COC(=O)C(N)O 427, O-O in OO (hydrogen peroxide) 210
  formed: C-O in NC(O)C(=O)O 467, O-O in CC(C)COO 183

CC(N)C(=O)OCBr + O (water) -> CC(N)O + O=COCBr: ΔH 59 kJ/mol
  broken: C-C in CC(N)C(=O)OCBr 367, O-H in O (water) 496
  formed: C-O in CC(N)O 394, C-H in O=COCBr 410